**Calculated proton affinity by substituent (isolated molecules, 298.15 K, ±0.5 kcal/mol)**

substituent: molecule; product; proton affinity (kcal/mol)
nitro: CC(=O)CSC[N+](=O)[O-]; CC(=O)C[SH+]C[N+](=O)[O-]; 186.0
bromo: CC(=O)CSCBr; CC(=O)C[SH+]CBr; 194.3
H: CSCC(C)=O; C[SH+]CC(C)=O; 201.4
aminomethyl: CC(=O)CSCCN; CC(=O)C[SH+]CCN; 203.3
ethyl: CCCSCC(C)=O; CCC[SH+]CC(C)=O; 204.9